# Conformers, computed (gas phase, atoms numbered as in the SMILES, hydrogens last, ±0.1 kcal/mol)

## C=C(/C=C/c1cccs1)CN

conformer: shape | energy above the lowest (kcal/mol)
1: C1-C2-C3-C4 178°; C3-C4-C5-C6 179°; C1-C2-C10-N11 4°; C2-C10-N11-H21 -174° | 0.00
2: C1-C2-C3-C4 176°; C3-C4-C5-C6 174°; C1-C2-C10-N11 -116°; C2-C10-N11-H21 59° | 0.03
3: C1-C2-C3-C4 180°; C3-C4-C5-C6 0°; C1-C2-C10-N11 0°; C2-C10-N11-H21 59° | 0.75
4: C1-C2-C3-C4 -175°; C3-C4-C5-C6 1°; C1-C2-C10-N11 -107°; C2-C10-N11-H21 59° | 0.92
5: C1-C2-C3-C4 36°; C3-C4-C5-C6 -173°; C1-C2-C10-N11 -116°; C2-C10-N11-H21 55° | 1.98

## C=C(/C=C/c1cccs1)OC

1: C1-C2-C3-C4 -180°; C3-C4-C5-C6 -180°; C1-C2-O10-C11 0° | 0.00
2: C1-C2-C3-C4 -180°; C3-C4-C5-C6 0°; C1-C2-O10-C11 0° | 1.10
3: C1-C2-C3-C4 28°; C3-C4-C5-C6 -176°; C1-C2-O10-C11 1° | 2.77
4: C1-C2-C3-C4 29°; C3-C4-C5-C6 9°; C1-C2-O10-C11 0° | 3.80